Conformers (computed, gas phase, atoms numbered as in the SMILES, hydrogens last, ±0.4 kJ/mol)

C=C/C=C/C=C/C=C/Oc1ccccc1

conformer: shape | energy above the lowest (kJ/mol)
1: C1-C2-C3-C4 -179°; C3-C4-C5-C6 -179°; C5-C6-C7-C8 -179°; C7-C8-O9-C10 155°; C8-O9-C10-C11 -29° | 0.0
2: C1-C2-C3-C4 -180°; C3-C4-C5-C6 180°; C5-C6-C7-C8 179°; C7-C8-O9-C10 -3°; C8-O9-C10-C11 -86° | 2.4
3: C1-C2-C3-C4 24°; C3-C4-C5-C6 -180°; C5-C6-C7-C8 180°; C7-C8-O9-C10 -154°; C8-O9-C10-C11 -153° | 13.1
4: C1-C2-C3-C4 180°; C3-C4-C5-C6 -23°; C5-C6-C7-C8 179°; C7-C8-O9-C10 -155°; C8-O9-C10-C11 29° | 13.4

C=C/C=C/C=C\C=C\Oc1ccccc1

1: C1-C2-C3-C4 179°; C3-C4-C5-C6 179°; C5-C6-C7-C8 -178°; C7-C8-O9-C10 154°; C8-O9-C10-C11 -28° | 0.0
2: C1-C2-C3-C4 179°; C3-C4-C5-C6 178°; C5-C6-C7-C8 -178°; C7-C8-O9-C10 -4°; C8-O9-C10-C11 -78° | 1.7
3: C1-C2-C3-C4 -179°; C3-C4-C5-C6 -173°; C5-C6-C7-C8 39°; C7-C8-O9-C10 -150°; C8-O9-C10-C11 30° | 12.4
4: C1-C2-C3-C4 30°; C3-C4-C5-C6 -179°; C5-C6-C7-C8 179°; C7-C8-O9-C10 -155°; C8-O9-C10-C11 -153° | 13.1
5: C1-C2-C3-C4 179°; C3-C4-C5-C6 -37°; C5-C6-C7-C8 175°; C7-C8-O9-C10 154°; C8-O9-C10-C11 -29° | 14.1

C=C/C=C/C=C/C=C/[SiH3]

1: C1-C2-C3-C4 180°; C3-C4-C5-C6 -180°; C5-C6-C7-C8 180° | 0.0
2: C1-C2-C3-C4 -179°; C3-C4-C5-C6 179°; C5-C6-C7-C8 -25° | 13.1
3: C1-C2-C3-C4 27°; C3-C4-C5-C6 -179°; C5-C6-C7-C8 -180° | 13.1
4: C1-C2-C3-C4 -180°; C3-C4-C5-C6 18°; C5-C6-C7-C8 -180° | 13.3
5: C1-C2-C3-C4 30°; C3-C4-C5-C6 25°; C5-C6-C7-C8 -180° | 26.3

C=C/C=C/C=C/C=C/c1ccccc1

1: C1-C2-C3-C4 180°; C3-C4-C5-C6 -180°; C5-C6-C7-C8 -180°; C7-C8-C9-C10 -180° | 0.0
2: C1-C2-C3-C4 -25°; C3-C4-C5-C6 179°; C5-C6-C7-C8 180°; C7-C8-C9-C10 177° | 13.2
3: C1-C2-C3-C4 180°; C3-C4-C5-C6 -179°; C5-C6-C7-C8 25°; C7-C8-C9-C10 12° | 14.0
4: C1-C2-C3-C4 30°; C3-C4-C5-C6 23°; C5-C6-C7-C8 -180°; C7-C8-C9-C10 3° | 26.4

C=C/C=C/C=C/C=C\c1ccccc1

1: C1-C2-C3-C4 -180°; C3-C4-C5-C6 180°; C5-C6-C7-C8 177°; C7-C8-C9-C10 141° | 0.0
2: C1-C2-C3-C4 -179°; C3-C4-C5-C6 18°; C5-C6-C7-C8 -175°; C7-C8-C9-C10 -142° | 12.8
3: C1-C2-C3-C4 -179°; C3-C4-C5-C6 17°; C5-C6-C7-C8 175°; C7-C8-C9-C10 143° | 12.8
4: C1-C2-C3-C4 25°; C3-C4-C5-C6 -180°; C5-C6-C7-C8 -177°; C7-C8-C9-C10 -141° | 13.0
5: C1-C2-C3-C4 179°; C3-C4-C5-C6 178°; C5-C6-C7-C8 34°; C7-C8-C9-C10 44° | 16.7

C=C/C=C/C=C\C=C\c1ccccc1

1: C1-C2-C3-C4 -179°; C3-C4-C5-C6 180°; C5-C6-C7-C8 -180°; C7-C8-C9-C10 0° | 0.0
2: C1-C2-C3-C4 27°; C3-C4-C5-C6 179°; C5-C6-C7-C8 -179°; C7-C8-C9-C10 8° | 13.0
3: C1-C2-C3-C4 -179°; C3-C4-C5-C6 36°; C5-C6-C7-C8 -174°; C7-C8-C9-C10 10° | 13.2
4: C1-C2-C3-C4 180°; C3-C4-C5-C6 -176°; C5-C6-C7-C8 38°; C7-C8-C9-C10 -167° | 14.0